Geometry and vibrations (computed, gas phase, Å, at the energy minimum):

**FC(F)[C@H]1CCCS[C@@H]1Cl, C6H9ClF2S**

19
FC(F)[C@H]1CCCS[C@@H]1Cl C6H9ClF2S
H -0.9840 1.7355 0.7367
Cl 2.2444 -0.7934 1.5395
F -0.1697 2.4008 -1.5165
H -1.9093 -0.2117 -0.5243
C -1.4945 -0.3452 0.4766
H -1.5820 -2.5109 0.3365
H 2.3324 -0.5185 -0.7799
C -0.8683 -1.7263 0.5818
H -0.2395 0.4816 -2.0368
C 1.4993 -0.5523 -0.0844
F 1.5657 1.2815 -2.2327
H -0.1633 0.6453 1.8364
S 0.4968 -1.9523 -0.5814
C -0.4978 0.7638 0.8049
C 0.4150 1.1735 -1.5122
H -2.3298 -0.2826 1.1765
H 1.4329 1.5441 0.2775
C 0.7446 0.7782 -0.0870
H -0.4929 -1.9109 1.5890

Harmonic vibrations (cm^-1): 65, 99, 130, 155, 209, 274, 285, 344, 374, 420, 466, 515, 555, 655, 677, 722, 754, 833, 856, 950, 967, 1002, 1061, 1095, 1106, 1130, 1150, 1174, 1207, 1237, 1275, 1297, 1317, 1328, 1360, 1387, 1398, 1405, 1443, 1472, 1493, 1501, 3039, 3053, 3056, 3064, 3085, 3111, 3117, 3126, 3131
Zero-point energy: 92.8 kcal/mol
Entropy at 298.15 K (vibrations below 60 cm^-1 counted as 60): 411.2 J/(mol K)
Rotational constants (GHz): 1.243, 0.769, 0.671

**COC(=O)[C@H]1CCC[C@@H](C(C)C)O1, C10H18O3**

31
COC(=O)[C@H]1CCC[C@@H](C(C)C)O1 C10H18O3
C 1.4647 -1.6011 -2.7422
C 0.2952 -1.0920 -1.9069
H 1.2276 -1.9092 0.5469
C -0.0884 1.0559 1.0224
H 1.0094 1.1179 2.8690
C 1.7198 -0.9902 0.2169
O -0.3886 0.1616 -0.0216
H 2.6304 -1.2704 -0.3118
H 2.6621 0.7338 1.0889
H 0.4279 1.9389 0.6253
C -1.3602 1.5640 1.6626
O -2.4031 0.7530 1.4874
O -1.3936 2.5808 2.3107
H -3.9016 2.1656 1.7570
H 2.0815 -0.7685 -3.0875
C 2.0616 -0.1180 1.4208
H 2.1021 -2.2905 -2.1916
H 0.2309 -0.4323 2.5204
H -0.1537 0.5887 -3.1874
H -3.4451 1.2632 3.2098
H 1.2879 0.6382 -1.1172
C -3.6016 1.1926 2.1366
H 1.0942 -2.1234 -3.6235
C 0.7775 -0.2584 -0.7277
C 0.7907 0.3970 2.0815
C -0.6629 -0.2858 -2.7759
H -4.3478 0.4419 1.9048
H 2.6661 -0.6740 2.1374
H -0.2442 -1.9477 -1.4898
H -1.5209 0.0568 -2.2035
H -1.0178 -0.8883 -3.6119

Harmonic vibrations (cm^-1): 17, 51, 89, 102, 116, 154, 173, 204, 228, 244, 276, 282, 311, 332, 365, 403, 427, 452, 486, 544, 579, 703, 776, 835, 857, 886, 889, 934, 936, 943, 958, 977, 1007, 1070, 1080, 1104, 1114, 1144, 1162, 1184, 1185, 1203, 1213, 1222, 1241, 1287, 1310, 1318, 1337, 1342, 1356, 1374, 1381, 1391, 1399, 1405, 1419, 1426, 1479, 1481, 1488, 1495, 1497, 1500, 1502, 1507, 1512, 1524, 1788, 2934, 2998, 3025, 3026, 3028, 3033, 3035, 3041, 3066, 3086, 3097, 3098, 3104, 3104, 3122, 3139, 3147, 3181
Zero-point energy: 171.9 kcal/mol
Entropy at 298.15 K (vibrations below 60 cm^-1 counted as 60): 490.0 J/(mol K)
Rotational constants (GHz): 1.265, 0.487, 0.385

**CC(=O)Oc1cc(Cc2ccccc2)on1, C12H11NO3**

27
CC(=O)Oc1cc(Cc2ccccc2)on1 C12H11NO3
H -3.8380 0.1767 -1.7300
C -3.2025 -0.5593 -1.2586
H -0.9189 -1.8088 2.4622
C -2.1519 -2.7230 -1.2667
H -2.7991 0.6703 0.4536
H 3.8920 3.4010 -1.9797
C 2.7850 2.2752 -0.5695
C 0.7950 0.2997 0.5910
C -1.7952 -1.2198 0.5930
C -2.6182 -0.2821 -0.0280
O 3.0255 1.4663 0.5102
H -1.9702 -3.6762 -1.7430
H -3.4249 -1.9989 -2.8365
C -1.1239 -0.8965 1.9002
C 0.1601 -0.1686 1.6925
N 2.0281 0.8051 2.4394
O 0.8719 0.1186 2.7995
H 0.4801 0.2514 -0.4326
H 4.7356 1.9587 -1.3535
O 1.6904 2.5155 -0.9869
H 4.5769 3.3804 -0.3345
H -1.7752 -0.2798 2.5223
C 4.0823 2.7917 -1.1043
C -2.9699 -1.7812 -1.8809
H -0.9264 -3.1739 0.4371
C 1.9578 0.8986 1.1407
C -1.5665 -2.4410 -0.0372

Harmonic vibrations (cm^-1): 17, 22, 41, 45, 69, 96, 112, 193, 223, 286, 329, 344, 380, 410, 429, 486, 577, 592, 613, 621, 630, 676, 704, 713, 771, 800, 810, 836, 859, 925, 932, 943, 967, 988, 1007, 1014, 1020, 1025, 1050, 1064, 1072, 1102, 1151, 1173, 1200, 1202, 1226, 1247, 1255, 1333, 1363, 1373, 1411, 1467, 1480, 1485, 1486, 1489, 1535, 1538, 1635, 1653, 1657, 1834, 3047, 3069, 3090, 3144, 3173, 3174, 3187, 3188, 3198, 3209, 3308
Zero-point energy: 131.2 kcal/mol
Entropy at 298.15 K (vibrations below 60 cm^-1 counted as 60): 506.7 J/(mol K)
Rotational constants (GHz): 0.917, 0.290, 0.242

**Cc1cc([Si](C)(C)CP(C)C)ccc1/C=N/O, C13H22NOPSi**

39
Cc1cc([Si](C)(C)CP(C)C)ccc1/C=N/O C13H22NOPSi
H -4.3711 0.2888 -1.2369
C -1.8093 2.0819 -0.3703
H 3.0988 -1.3555 2.1886
H -0.7606 -1.0688 -2.2463
H 2.3016 -2.9053 2.4317
H -1.4152 4.9466 0.6469
H -0.5808 4.6676 -0.8954
H -3.0711 -0.2696 -2.2832
C 1.0076 2.2959 -0.4746
H 1.1944 1.2240 -0.4375
N 3.4801 -3.2961 -1.4786
C 2.1268 -1.8476 2.2339
C -3.4674 -0.3219 -1.2684
C -0.1867 -1.2213 -1.3407
H 1.5844 -1.4335 3.0810
C 1.0259 -1.8839 -1.4225
H 3.7217 -2.8798 0.5064
C 1.3406 -1.6413 0.9671
C -0.5252 4.5209 0.1848
H -3.7512 -1.3565 -1.0720
H 4.9154 -4.2369 -2.1981
H 1.9021 2.8108 -0.1235
P -0.3988 2.7394 0.6197
H 0.3435 5.0534 0.5715
O 4.7357 -3.8921 -1.3210
C 1.8018 -2.0974 -0.2775
H -2.6915 2.6714 -0.0964
H 0.8144 2.5892 -1.5086
H -2.2715 0.6391 2.4414
H -3.1070 -0.8586 2.0083
H -1.6320 2.2451 -1.4389
H 1.3940 -2.2430 -2.3729
C -0.6684 -0.7433 -0.1140
C 3.0885 -2.7912 -0.3710
Si -2.2285 0.2855 -0.0101
C -2.9377 0.1772 1.7120
H -3.8939 0.7012 1.7608
C 0.1150 -0.9764 1.0195
H -0.2244 -0.6180 1.9845

Harmonic vibrations (cm^-1): 17, 23, 49, 52, 75, 89, 94, 133, 147, 156, 166, 169, 173, 190, 194, 197, 202, 212, 226, 257, 272, 287, 304, 310, 354, 383, 409, 442, 456, 515, 553, 570, 624, 650, 676, 692, 696, 705, 725, 745, 762, 772, 796, 819, 833, 845, 849, 859, 882, 909, 919, 922, 962, 966, 990, 993, 1015, 1054, 1062, 1104, 1133, 1148, 1219, 1263, 1285, 1291, 1292, 1302, 1313, 1327, 1328, 1405, 1410, 1420, 1446, 1460, 1463, 1466, 1466, 1467, 1475, 1475, 1481, 1498, 1503, 1534, 1590, 1642, 1673, 3000, 3020, 3022, 3027, 3028, 3037, 3058, 3102, 3107, 3108, 3109, 3110, 3114, 3117, 3123, 3127, 3133, 3144, 3160, 3166, 3204, 3844
Zero-point energy: 201.8 kcal/mol
Entropy at 298.15 K (vibrations below 60 cm^-1 counted as 60): 643.6 J/(mol K)
Rotational constants (GHz): 0.582, 0.199, 0.179

**Cc1cc([Si](C)(C)CP(C)C)ccc1/C=N\O, C13H22NOPSi**

39
Cc1cc([Si](C)(C)CP(C)C)ccc1/C=N\O C13H22NOPSi
H 0.1021 1.4807 -2.9987
H -4.3852 -0.0615 -2.7568
C -0.7327 3.5071 0.3683
H 0.2429 3.9656 0.5351
C 1.4134 -0.2777 2.2172
H 1.1303 2.7305 -2.2872
H -4.2800 -1.7368 -2.2165
H -1.1764 3.2964 1.3421
C 0.1064 2.3614 -2.3551
C 1.2373 -0.2317 -0.5407
P -2.2807 -0.4917 -1.6174
C 2.7193 -2.2345 -0.7879
H -4.6724 -0.4563 -1.0495
C 2.8819 -2.3178 2.0977
H 2.9695 -3.2501 1.5544
C -2.1579 -1.4959 -0.0845
H 1.1761 -0.2301 -1.6230
H -2.8635 1.2141 0.0381
O 3.4666 -1.1687 3.9305
H -0.4978 3.1287 -2.8423
H -2.8269 1.8476 -1.6066
H -1.3690 4.2400 -0.1304
H 1.4820 -0.2928 3.2922
C -2.2928 1.2058 -0.8966
H 2.5795 -2.0020 -1.8411
C 2.0057 -1.2218 0.0664
H -2.8917 -1.1775 0.6590
H -2.3390 -2.5417 -0.3328
H 0.1176 1.4127 2.1939
C 0.6411 0.6867 1.5842
C 2.1002 -1.2412 1.4715
Si -0.5865 1.9619 -0.6697
H 3.7892 -2.2516 -0.5815
C 0.5351 0.7333 0.1908
C -4.0795 -0.7039 -1.9320
H 4.0355 -1.3660 4.6776
H -1.1597 -1.4145 0.3425
N 3.5237 -2.3643 3.2064
H 2.3364 -3.2421 -0.6176

Harmonic vibrations (cm^-1): 16, 27, 40, 50, 74, 90, 99, 134, 159, 162, 172, 175, 179, 191, 194, 206, 214, 225, 232, 261, 274, 292, 297, 327, 352, 411, 432, 442, 515, 534, 588, 611, 631, 653, 684, 694, 702, 717, 725, 744, 763, 772, 797, 819, 833, 840, 856, 863, 881, 908, 908, 919, 920, 944, 967, 990, 1016, 1056, 1061, 1105, 1126, 1150, 1219, 1254, 1286, 1292, 1293, 1313, 1327, 1330, 1358, 1396, 1406, 1411, 1420, 1460, 1463, 1466, 1466, 1467, 1475, 1475, 1482, 1498, 1498, 1528, 1590, 1643, 1689, 2999, 3019, 3021, 3027, 3028, 3035, 3058, 3099, 3106, 3108, 3108, 3110, 3114, 3117, 3124, 3130, 3132, 3158, 3168, 3179, 3239, 3839
Zero-point energy: 202.2 kcal/mol
Entropy at 298.15 K (vibrations below 60 cm^-1 counted as 60): 636.8 J/(mol K)
Rotational constants (GHz): 0.582, 0.211, 0.188